**Calculated electron affinities of radicals (isolated molecules, 298.15 K, from a machine-learned potential, ±2 kJ/mol)**

| radical | anion | electron affinity (kJ/mol) |
| --- | --- | --- |
| [NH]c1ccc(F)s1 | [NH-]c1ccc(F)s1 | 144 |
| [O]C(=O)c1ccc(C(=O)O)s1 | O=C([O-])c1ccc(C(=O)O)s1 | 396 |